# Dissociation curves, computed (isolated molecules, molecules kept rigid in the shapes that they have in contact, zero with the same shapes far apart, ±0.1 kcal/mol)

## CCCN=C=N and CNC(C)=O, C···N

| distance (Å) | interaction energy (kcal/mol) |
| --- | --- |
| 2.73 | -4.3 |
| 2.93 | -7.6 |
| 3.13 | -8.3 |
| 3.33 | -7.9 |
| 3.53 | -7.0 |
| 3.83 | -5.6 |
| 4.13 | -4.4 |
| 4.63 | -2.9 |
| 5.13 | -1.9 |
| 6.13 | -0.9 |
| 7.13 | -0.5 |
| 9.13 | -0.2 |

## CC[N+](=O)[O-] and c1ccoc1, N···C

| distance (Å) | interaction energy (kcal/mol) |
| --- | --- |
| 2.78 | -2.0 |
| 2.98 | -4.3 |
| 3.18 | -4.8 |
| 3.38 | -4.6 |
| 3.58 | -4.0 |
| 3.88 | -3.0 |
| 4.18 | -2.3 |
| 4.68 | -1.4 |
| 5.18 | -0.9 |
| 6.18 | -0.4 |
| 7.18 | -0.2 |
| 9.18 | -0.1 |

## COC=O and CC(C)(C)C, C···C

| distance (Å) | interaction energy (kcal/mol) |
| --- | --- |
| 3.19 | -0.9 |
| 3.39 | -2.1 |
| 3.59 | -2.3 |
| 3.79 | -2.2 |
| 3.99 | -1.9 |
| 4.29 | -1.4 |
| 4.59 | -1.0 |
| 5.09 | -0.6 |
| 5.59 | -0.3 |
| 6.59 | -0.1 |
| 7.59 | -0.1 |
| 9.59 | 0.0 |

## N#C/C=C/C#N and CS, C···S

| distance (Å) | interaction energy (kcal/mol) |
| --- | --- |
| 3.17 | -2.5 |
| 3.37 | -3.9 |
| 3.57 | -4.3 |
| 3.77 | -4.1 |
| 3.97 | -3.6 |
| 4.27 | -2.9 |
| 4.57 | -2.2 |
| 5.07 | -1.4 |
| 5.57 | -0.9 |
| 6.57 | -0.4 |
| 7.57 | -0.2 |
| 9.57 | -0.1 |

## CS and C, S···C

| distance (Å) | interaction energy (kcal/mol) |
| --- | --- |
| 3.63 | -0.4 |
| 3.83 | -1.0 |
| 4.03 | -1.1 |
| 4.23 | -1.0 |
| 4.43 | -0.9 |
| 4.73 | -0.6 |
| 5.03 | -0.4 |
| 5.53 | -0.2 |
| 6.03 | -0.1 |
| 7.03 | -0.1 |
| 8.03 | 0.0 |
| 10.03 | 0.0 |

## c1ccoc1 and ClCl, C···Cl

| distance (Å) | interaction energy (kcal/mol) |
| --- | --- |
| 2.67 | -1.2 |
| 2.87 | -2.7 |
| 3.07 | -3.1 |
| 3.27 | -2.9 |
| 3.47 | -2.5 |
| 3.77 | -1.9 |
| 4.07 | -1.3 |
| 4.57 | -0.8 |
| 5.07 | -0.4 |
| 6.07 | -0.1 |
| 7.07 | -0.1 |
| 9.07 | 0.0 |